Deprotonation enthalpies, calculated (isolated molecules, 298.15 K, ±2 kJ/mol)

**CC(=O)NCCCO**

ion formed	atom	deprotonation enthalpy (kJ/mol)
CC(=O)[N-]CCCO	N	1456.9
[CH2-]C(=O)NCCCO	C	1551.1

**CC(=O)NCCCl**

ion formed	atom	deprotonation enthalpy (kJ/mol)
CC(=O)[N-]CCCl	N	1478.0
[CH2-]C(=O)NCCCl	C	1557.9

**CC(=O)NCCON=O**

ion formed	atom	deprotonation enthalpy (kJ/mol)
CC(=O)[N-]CCON=O	N	1474.4
[CH2-]C(=O)NCCON=O	C	1553.7

**CC(=O)OCCC(N)=O**

ion formed	atom	deprotonation enthalpy (kJ/mol)
CC(=O)OCCC([NH-])=O	N	1491.2
[CH2-]C(=O)OCCC(N)=O	C	1493.6